# Deprotonation enthalpies, computed (isolated molecules, 298.15 K, from a machine-learned potential, ±1.9 kJ/mol)

## Nc1nc(F)c[nH]1

| ion formed | atom | deprotonation enthalpy (kJ/mol) |
| --- | --- | --- |
| Nc1nc(F)c[n-]1 | N | 1441 |
| [NH-]c1nc(F)c[nH]1 | N | 1492 |

## Nc1nc(S)c[nH]1

| ion formed | atom | deprotonation enthalpy (kJ/mol) |
| --- | --- | --- |
| Nc1nc(S)c[n-]1 | N | 1431 |
| Nc1nc([S-])c[nH]1 | S | 1460 |
| [NH-]c1nc(S)c[nH]1 | N | 1493 |

## Nc1ncc[nH]1

| ion formed | atom | deprotonation enthalpy (kJ/mol) |
| --- | --- | --- |
| Nc1ncc[n-]1 | N | 1465 |
| [NH-]c1ncc[nH]1 | N | 1522 |

## O=C(O)c1c[nH]cn1

| ion formed | atom | deprotonation enthalpy (kJ/mol) |
| --- | --- | --- |
| O=C(O)c1c[n-]cn1 | N | 1382 |
| O=C([O-])c1c[nH]cn1 | O | 1460 |

## O=C(O)c1ncc[nH]1

| ion formed | atom | deprotonation enthalpy (kJ/mol) |
| --- | --- | --- |
| O=C(O)c1ncc[n-]1 | N | 1399 |
| O=C([O-])c1ncc[nH]1 | O | 1415 |

## O=Cc1c[nH]c(F)n1

| ion formed | atom | deprotonation enthalpy (kJ/mol) |
| --- | --- | --- |
| O=Cc1c[n-]c(F)n1 | N | 1360 |

## O=Cc1c[nH]c(O)n1

| ion formed | atom | deprotonation enthalpy (kJ/mol) |
| --- | --- | --- |
| O=Cc1c[n-]c(O)n1 | N | 1392 |
| O=Cc1c[nH]c([O-])n1 | O | 1394 |

## O=Cc1c[nH]c(S)n1

| ion formed | atom | deprotonation enthalpy (kJ/mol) |
| --- | --- | --- |
| O=Cc1c[nH]c([S-])n1 | S | 1360 |
| O=Cc1c[n-]c(S)n1 | N | 1373 |